Bond strengths (calculated, gas phase, 298.15 K, some bonds left out, machine-learned potential, ±2 kJ/mol):

**O=C(O)CC=Cc1cccc([N+](=O)[O-])c1**

bond	radicals formed	bond dissociation enthalpy (kJ/mol)
C-C	[CH]=CCC(=O)O + O=[N+]([O-])c1c[c]ccc1	492
C-H	O=C(O)CC=Cc1cc[c]c([N+](=O)[O-])c1 + hydrogen atom ([H])	485
C-H	O=C(O)CC=Cc1[c]c([N+](=O)[O-])ccc1 + hydrogen atom ([H])	482
C-H	O=C(O)CC=Cc1c[c]cc([N+](=O)[O-])c1 + hydrogen atom ([H])	475
C-H	O=C(O)CC=Cc1[c]ccc([N+](=O)[O-])c1 + hydrogen atom ([H])	472
O-H	[O]C(=O)CC=Cc1cccc([N+](=O)[O-])c1 + hydrogen atom ([H])	461
C-H	O=C(O)C[C]=Cc1cccc([N+](=O)[O-])c1 + hydrogen atom ([H])	460
C-O	O=[C]CC=Cc1cccc([N+](=O)[O-])c1 + hydroxyl radical ([OH])	458
C-H	O=C(O)CC=[C]c1cccc([N+](=O)[O-])c1 + hydrogen atom ([H])	439
C-C	[CH2]C(=O)O + [CH]=Cc1cccc([N+](=O)[O-])c1	406
C-H	O=C(O)[CH]C=Cc1cccc([N+](=O)[O-])c1 + hydrogen atom ([H])	326
C-N	O=C(O)CC=Cc1c[c]ccc1 + O=[N+][O-]	308
C-C	O=[C]O + [CH2]C=Cc1cccc([N+](=O)[O-])c1	307

**COc1ccc(CC(O)(C#N)SC)cc1**

bond	radicals formed	bond dissociation enthalpy (kJ/mol)
C-H	COc1[c]cc(CC(O)(C#N)SC)cc1 + hydrogen atom ([H])	472
C-H	COc1c[c]c(CC(O)(C#N)SC)cc1 + hydrogen atom ([H])	470
C-C	COc1ccc(C[C](O)SC)cc1 + [C]#N	454
C-C	COc1cc[c]cc1 + [CH2]C(O)(C#N)SC	446
O-H	COc1ccc(CC([O])(C#N)SC)cc1 + hydrogen atom ([H])	430
C-O	methoxy radical (C[O]) + CSC(O)(C#N)Cc1cc[c]cc1	428
C-H	[CH2]Oc1ccc(CC(O)(C#N)SC)cc1 + hydrogen atom ([H])	410
C-H	[CH2]SC(O)(C#N)Cc1ccc(OC)cc1 + hydrogen atom ([H])	404
C-H	COc1ccc([CH]C(O)(C#N)SC)cc1 + hydrogen atom ([H])	377
C-O	COc1ccc(C[C](C#N)SC)cc1 + hydroxyl radical ([OH])	333
C-S	COc1ccc(CC(O)([S])C#N)cc1 + methyl radical ([CH3])	325
C-O	methyl radical ([CH3]) + CSC(O)(C#N)Cc1ccc([O])cc1	275
C-C	[CH2]c1ccc(OC)cc1 + CS[C](O)C#N	275
C-S	COc1ccc(C[C](O)C#N)cc1 + C[S]	255

**CC(O)=CCl**

bond	radicals formed	bond dissociation enthalpy (kJ/mol)
C-H	CC(O)=[C]Cl + hydrogen atom ([H])	477
C-O	C[C]=CCl + hydroxyl radical ([OH])	464
C-C	methyl radical ([CH3]) + O[C]=CCl	446
C-Cl	[CH]=C(C)O + chlorine atom ([Cl])	413
C-H	[CH2]C(O)=CCl + hydrogen atom ([H])	375

**CSc1cccc(C(=O)NCS(C)(=O)=O)c1**

bond	radicals formed	bond dissociation enthalpy (kJ/mol)
C-H	CSc1c[c]cc(C(=O)NCS(C)(=O)=O)c1 + hydrogen atom ([H])	473
C-H	CSc1[c]ccc(C(=O)NCS(C)(=O)=O)c1 + hydrogen atom ([H])	473
C-H	CSc1cc[c]c(C(=O)NCS(C)(=O)=O)c1 + hydrogen atom ([H])	468
C-H	CSc1[c]c(C(=O)NCS(C)(=O)=O)ccc1 + hydrogen atom ([H])	464
N-H	CSc1cccc(C(=O)[N]CS(C)(=O)=O)c1 + hydrogen atom ([H])	456
C-H	[CH2]S(=O)(=O)CNC(=O)c1cccc(SC)c1 + hydrogen atom ([H])	437
C-C	CSc1c[c]ccc1 + CS(=O)(=O)CN[C]=O	434
C-N	CSc1cccc(C([NH])=O)c1 + [CH2]S(C)(=O)=O	411
C-N	CSc1cccc([C]=O)c1 + CS(=O)(=O)C[NH]	410
C-H	[CH2]Sc1cccc(C(=O)NCS(C)(=O)=O)c1 + hydrogen atom ([H])	397
C-H	CSc1cccc(C(=O)N[CH]S(C)(=O)=O)c1 + hydrogen atom ([H])	392
C-S	C[S] + CS(=O)(=O)CNC(=O)c1c[c]ccc1	365
C-S	CSc1cccc(C(=O)NC[S](=O)=O)c1 + methyl radical ([CH3])	303
C-S	methyl radical ([CH3]) + CS(=O)(=O)CNC(=O)c1cccc([S])c1	288
C-S	[CH2]NC(=O)c1cccc(SC)c1 + C[S](=O)=O	276

**C=COC(C=C)B(O)O**

bond	radicals formed	bond dissociation enthalpy (kJ/mol)
B-O	C=COC([B]O)C=C + hydroxyl radical ([OH])	641
O-H	C=COC(C=C)B([O])O + hydrogen atom ([H])	495
C-H	[CH]=COC(C=C)B(O)O + hydrogen atom ([H])	476
C-H	[CH]=CC(OC=C)B(O)O + hydrogen atom ([H])	469
C-H	C=[C]OC(C=C)B(O)O + hydrogen atom ([H])	460
C-H	C=[C]C(OC=C)B(O)O + hydrogen atom ([H])	457
C-O	vinyl radical ([CH]=C) + C=CC([O])B(O)O	407
C-C	C=CO[CH]B(O)O + vinyl radical ([CH]=C)	377
C-B	C=C[CH]OC=C + O[B]O	361
C-H	C=CO[C](C=C)B(O)O + hydrogen atom ([H])	332
C-O	C=C[O] + C=C[CH]B(O)O	199

**C[Si](C)(C)C(C(=O)O)C(=O)O**

bond	radicals formed	bond dissociation enthalpy (kJ/mol)
O-H	C[Si](C)(C)C(C([O])=O)C(=O)O + hydrogen atom ([H])	470
C-O	C[Si](C)(C)C([C]=O)C(=O)O + hydroxyl radical ([OH])	463
C-H	[CH2][Si](C)(C)C(C(=O)O)C(=O)O + hydrogen atom ([H])	425
C-H	C[Si](C)(C)[C](C(=O)O)C(=O)O + hydrogen atom ([H])	402
C-Si	methyl radical ([CH3]) + C[Si](C)C(C(=O)O)C(=O)O	396
C-Si	C[Si](C)C + O=C(O)[CH]C(=O)O	375
C-C	C[Si](C)(C)[CH]C(=O)O + O=[C]O	372